**Computed reaction enthalpies from bond strengths (isolated molecules, 298.15 K, bond dissociation enthalpies in kcal/mol, ±0.5 kcal/mol)**

CC(C)c1ncc(C#N)cn1 + hydrogen, [H][H] → propane, CCC + N#Cc1cncnc1
Broken: C-C in CC(C)c1ncc(C#N)cn1 102.3, H-H in hydrogen, [H][H] 104.1
Formed: C-H in propane, CCC 98.4, C-H in N#Cc1cncnc1 109.9
ΔH = 206.4 - 208.3 = -1.9 kcal/mol